Proton affinities of CCC1CC(N(C)C)CCC1N(C)C (computed, isolated molecules, 298.15 K, machine-learned potential, ±0.6 kcal/mol)

{"ion_formed": "CCC1CC(N(C)C)CCC1[NH+](C)C", "atom": "N", "proton_affinity_kcal_per_mol": 235.6}
{"ion_formed": "CCC1CC([NH+](C)C)CCC1N(C)C", "atom": "N", "proton_affinity_kcal_per_mol": 235.0}